# Bond dissociation enthalpies of CC(=O)Oc1ccc(S)[nH]1 (calculated, isolated molecules, 298.15 K, machine-learned potential, ±0.5 kcal/mol)

| bond | radicals formed | bond dissociation enthalpy (kcal/mol) |
| --- | --- | --- |
| C-C | methyl radical, [CH3] + O=[C]Oc1ccc(S)[nH]1 | 96.9 |
| C-O | acetyl radical, C[C]=O + [O]c1ccc(S)[nH]1 | 58.4 |
| C-O | CC([O])=O + Sc1cc[c][nH]1 | 105.6 |
| C-S | CC(=O)Oc1cc[c][nH]1 + sulfanyl radical, [SH] | 95.8 |
| C-H | [CH2]C(=O)Oc1ccc(S)[nH]1 + hydrogen atom, [H] | 97.9 |
| C-H | CC(=O)Oc1[c]cc(S)[nH]1 + hydrogen atom, [H] | 120.7 |
| C-H | CC(=O)Oc1c[c]c(S)[nH]1 + hydrogen atom, [H] | 120.1 |
| S-H | CC(=O)Oc1ccc([S])[nH]1 + hydrogen atom, [H] | 70.1 |
| N-H | CC(=O)OC1=CC=C(S)[N]1 + hydrogen atom, [H] | 82.3 |